**Proton affinities (computed, gas phase, 298.15 K, from a machine-learned potential, ±0.02 eV)**

C=CC(=O)OCc1ccc(C(F)(F)F)cc1:

ion formed	atom	proton affinity (eV)
C=CC(=[OH+])OCc1ccc(C(F)(F)F)cc1	O	8.574
C=CC(=O)[OH+]Cc1ccc(C(F)(F)F)cc1	O	7.796

NCc1cc(OC(CC=NO)Cc2cn[nH]n2)c(C(F)F)o1:

ion formed	atom	proton affinity (eV)
[NH3+]Cc1cc(OC(CC=NO)Cc2cn[nH]n2)c(C(F)F)o1	N	9.794
NCc1cc(OC(CC=NO)Cc2cn[nH][nH+]2)c(C(F)F)o1	N	9.393
NCc1cc(OC(CC=[NH+]O)Cc2cn[nH]n2)c(C(F)F)o1	N	9.385
NCc1cc(OC(CC=NO)Cc2c[nH+][nH]n2)c(C(F)F)o1	N	9.362

CC(=O)OC(=S)CS(C)=O:

ion formed	atom	proton affinity (eV)
CC(=O)OC(=S)CS(C)=[OH+]	O	9.208

CCC(C)(C)CNC(C)=O:

ion formed	atom	proton affinity (eV)
CCC(C)(C)CNC(C)=[OH+]	O	9.404

COC(=O)C(C)c1ccccc1:

ion formed	atom	proton affinity (eV)
COC(=[OH+])C(C)c1ccccc1	O	8.908
C[OH+]C(=O)C(C)c1ccccc1	O	8.120

CC(=O)NC1CC(OC(C)=O)OC1=O:

ion formed	atom	proton affinity (eV)
CC(=O)OC1CC(NC(C)=[OH+])C(=O)O1	O	9.406
CC(=O)NC1CC(OC(C)=[OH+])OC1=O	O	8.824
CC(=O)NC1CC(OC(C)=O)[OH+]C1=O	O	8.277